Isomers, calculated (isolated molecules, 298.15 K):

C7H12NO2P (±2 kJ/mol)

| isomer | enthalpy above the lowest of these (kJ/mol) |
| --- | --- |
| COCc1cc(P(C)C)on1 | 310 |
| CC#CN[C@@H](C(=O)O)P(C)C | 259 |
| CCOC[P@@](C)c1cnoc1 | 319 |
| C[C@@H]1C(=O)NC(=O)[C@H]1P(C)C | 0 |
| CP(C)[C@@H]1NC(=O)[C@H]1[C@H]1CO1 | 267 |

C10H11ClO3S2 (±3 kJ/mol)

| isomer | enthalpy above the lowest of these (kJ/mol) |
| --- | --- |
| CS(=O)(=O)CSC(=O)Cc1ccc(Cl)cc1 | 0 |
| CS(=O)(=O)COC(=S)Cc1ccc(Cl)cc1 | 67 |

C13H12F3NO (±3 kJ/mol)

| isomer | enthalpy above the lowest of these (kJ/mol) |
| --- | --- |
| CN(C)c1cccc2c(OC(F)(F)F)cccc12 | 2 |
| N#CC[C@@H](CC=O)Cc1ccc(C(F)(F)F)cc1 | 0 |

C8H13NO2 (±0.9 kJ/mol)

| isomer | enthalpy above the lowest of these (kJ/mol) |
| --- | --- |
| NC(=O)[C@@H]1CCCC[C@@H]1C=O | 9 |
| NC(=O)[C@@H]1CCCC[C@H]1C=O | 0 |